## Torsional profiles (calculated, gas phase, the rest relaxed at each angle, atoms numbered as in the SMILES, hydrogens last, from a machine-learned potential, ±0.1 kcal/mol)

### Cc1ccc([C@@](C)(O)C#N)cc1

| C4-C5-C6-C7 angle (degrees) | relative energy (kcal/mol) |
| --- | --- |
| -165 | 3.0 |
| -150 | 3.3 |
| -135 | 2.4 |
| -120 | 1.3 |
| -105 | 0.6 |
| -90 | 0.2 |
| -75 | 0.0 |
| -60 | 0.3 |
| -45 | 1.0 |
| -30 | 1.5 |
| -15 | 1.8 |
| 0 | 2.2 |
| 15 | 3.0 |
| 30 | 3.4 |
| 45 | 2.5 |
| 60 | 1.3 |
| 75 | 0.5 |
| 90 | 0.1 |
| 105 | 0.0 |
| 120 | 0.3 |
| 135 | 0.9 |
| 150 | 1.4 |
| 165 | 1.7 |
| 180 | 2.2 |

### O=C1C=C([C@@H]2CO2)C(=O)O1

| C3-C4-C5-C6 angle (degrees) | relative energy (kcal/mol) |
| --- | --- |
| -165 | 1.1 |
| -150 | 1.3 |
| -135 | 2.1 |
| -120 | 3.5 |
| -105 | 5.0 |
| -90 | 5.4 |
| -75 | 4.9 |
| -60 | 4.2 |
| -45 | 3.5 |
| -30 | 3.0 |
| -15 | 2.7 |
| 0 | 2.4 |
| 15 | 1.9 |
| 30 | 1.1 |
| 45 | 0.4 |
| 60 | 0.0 |
| 75 | 0.2 |
| 90 | 0.8 |
| 105 | 1.8 |
| 120 | 2.8 |
| 135 | 3.3 |
| 150 | 3.1 |
| 165 | 2.3 |
| 180 | 1.6 |

### COC(=O)c1ccc[nH]1

| O2-C3-C5-C6 angle (degrees) | relative energy (kcal/mol) |
| --- | --- |
| -165 | 1.7 |
| -150 | 3.0 |
| -135 | 5.0 |
| -120 | 7.6 |
| -105 | 10.2 |
| -90 | 11.5 |
| -75 | 9.3 |
| -60 | 6.4 |
| -45 | 3.7 |
| -30 | 1.7 |
| -15 | 0.4 |
| 0 | 0.0 |
| 15 | 0.4 |
| 30 | 1.7 |
| 45 | 3.7 |
| 60 | 6.4 |
| 75 | 9.3 |
| 90 | 11.5 |
| 105 | 10.2 |
| 120 | 7.6 |
| 135 | 5.0 |
| 150 | 3.0 |
| 165 | 1.7 |
| 180 | 1.2 |

### CC(=O)N[C@@H]1CC=CCC1

| C2-N4-C5-C6 angle (degrees) | relative energy (kcal/mol) |
| --- | --- |
| -165 | 0.0 |
| -150 | 0.0 |
| -135 | 0.3 |
| -120 | 0.5 |
| -105 | 0.5 |
| -90 | 0.3 |
| -75 | 0.2 |
| -60 | 0.6 |
| -45 | 1.7 |
| -30 | 3.1 |
| -15 | 4.3 |
| 0 | 5.1 |
| 15 | 5.1 |
| 30 | 4.1 |
| 45 | 2.5 |
| 60 | 1.6 |
| 75 | 1.9 |
| 90 | 3.1 |
| 105 | 4.3 |
| 120 | 5.2 |
| 135 | 5.1 |
| 150 | 4.0 |
| 165 | 2.2 |
| 180 | 0.7 |

### O[C@@H]1CCN1

| H6-O1-C2-C3 angle (degrees) | relative energy (kcal/mol) |
| --- | --- |
| -165 | 3.0 |
| -150 | 3.3 |
| -135 | 3.5 |
| -120 | 3.7 |
| -105 | 3.7 |
| -90 | 3.8 |
| -75 | 4.1 |
| -60 | 4.5 |
| -45 | 4.9 |
| -30 | 5.0 |
| -15 | 4.7 |
| 0 | 3.8 |
| 15 | 2.6 |
| 30 | 1.4 |
| 45 | 0.4 |
| 60 | 0.0 |
| 75 | 0.1 |
| 90 | 0.8 |
| 105 | 1.7 |
| 120 | 2.5 |
| 135 | 3.0 |
| 150 | 3.1 |
| 165 | 3.0 |
| 180 | 2.9 |

### c1cc([C@@H]2CO2)ncn1

| C2-C3-C4-C5 angle (degrees) | relative energy (kcal/mol) |
| --- | --- |
| -165 | 1.6 |
| -150 | 1.7 |
| -135 | 2.2 |
| -120 | 3.2 |
| -105 | 4.2 |
| -90 | 5.0 |
| -75 | 5.4 |
| -60 | 5.2 |
| -45 | 4.7 |
| -30 | 4.1 |
| -15 | 3.6 |
| 0 | 2.9 |
| 15 | 1.8 |
| 30 | 0.8 |
| 45 | 0.1 |
| 60 | 0.0 |
| 75 | 0.4 |
| 90 | 1.2 |
| 105 | 2.2 |
| 120 | 3.1 |
| 135 | 3.5 |
| 150 | 3.2 |
| 165 | 2.6 |
| 180 | 2.0 |